## Vibrations, computed (gas phase, harmonic)

### Oc1c(C(F)(F)F)cc(C(F)F)c(S)c1O, C8H5F5O2S

Vibrational wavenumbers, cm⁻¹: 42, 53, 77, 105, 130, 137, 176, 206, 220, 238, 274, 299, 325, 339, 359, 381, 427, 466, 474, 526, 527, 538, 551, 570, 636, 663, 691, 707, 765, 780, 860, 924, 931, 968, 1013, 1086, 1156, 1174, 1196, 1206, 1221, 1273, 1292, 1338, 1356, 1383, 1412, 1436, 1486, 1544, 1646, 1678, 2691, 3107, 3240, 3702, 3784
Zero-point energy: 3.458 eV
Entropy at 298.15 K (vibrations below 60 cm^-1 counted as 60): 508.8 J/(mol K)
Rotational constants (GHz): 0.659, 0.345, 0.242

### O=C(/C=C/CCO)CC(F)(F)F, C7H9F3O2

Vibrational wavenumbers, cm⁻¹: 15, 21, 64, 77, 99, 137, 172, 209, 280, 301, 337, 367, 388, 432, 479, 530, 542, 584, 658, 738, 822, 870, 881, 890, 935, 959, 1011, 1025, 1071, 1090, 1135, 1186, 1195, 1214, 1236, 1285, 1304, 1319, 1347, 1369, 1377, 1387, 1425, 1471, 1482, 1518, 1682, 1756, 3015, 3043, 3082, 3103, 3116, 3152, 3159, 3183, 3822
Zero-point energy: 4.299 eV
Entropy at 298.15 K (vibrations below 60 cm^-1 counted as 60): 471.3 J/(mol K)
Rotational constants (GHz): 1.519, 0.458, 0.397